**Heats of reaction, calculated (gas phase, 298.15 K, ±0.3 to 0.9 kcal/mol)**

reaction: ΔH (kcal/mol)
C(=Cc1cccs1)Cc1ccccc1 + [H][H] -> c1ccc(CCCc2cccs2)cc1: -26.2
C(=Cc1cccs1)Cc1ccccc1 + O -> OC(Cc1ccccc1)Cc1cccs1: -9.2
C(=Cc1cccs1)Cc1ccccc1 + Cl -> ClC(Cc1ccccc1)Cc1cccs1: -12.8
C(=Cc1cccs1)Cc1ccccc1 + O[N+](=O)[O-] -> O=[N+]([O-])c1csc(C=CCc2ccccc2)c1 + O: -29.4
C(=Cc1cccs1)Cc1ccccc1 + Br -> BrC(CCc1ccccc1)c1cccs1: -14.4
C(=Cc1cccs1)Cc1ccccc1 + Cl -> ClC(CCc1ccccc1)c1cccs1: -11.9
C(=Cc1cccs1)Cc1ccccc1 + C -> C=Cc1cccs1 + CCc1ccccc1: 5.4
C(=Cc1cccs1)Cc1ccccc1 + C -> CC=Cc1cccs1 + Cc1ccccc1: 2.7
C=C(C)C=CC + ClCl -> C=C(C=CC)CCl + Cl: -26.7
C=C(C)C=CC + [H][H] -> C=C(C)CCC: -23.9
C=C(C)C=CC + O -> CC=CC(C)CO: -4.0
C=C(C)C=CC + C -> C=CC + CC=CC: 9.3
C=C(C)C=CC + Br -> C=C(C)CC(C)Br: -13.4
C=C(C)C=CC + [H][H] -> CC=CC(C)C: -24.5
C=C(C)C=CC + C=CC=C -> CC=CC1(C)CC=CCC1: -34.4
C=C(C)C=CC + Cl -> CC=CC(C)(C)Cl: -12.9
C=C(C)C=CC(=O)O + BrBr -> C=C(C)C(Br)C(Br)C(=O)O: -17.6
C=C(C)C=CC(=O)O + ClCl -> C=C(C=CC(=O)O)CCl + Cl: -25.9
C=C(C)C=CC(=O)O + O -> CC(C)(O)C=CC(=O)O: -8.5
C=C(C)C=CC(=O)O + CN -> C=C(C)C=CC(=O)NC + O: -6.3
C=C(C)C=CC(=O)O -> C=CC(=C)C + O=C=O: -3.5
C=C(C)C=CC(=O)O + C -> C=C(C)C + C=CC(=O)O: 9.2
C=C(C)C=CC(=O)O + Cl -> C=C(C)CC(Cl)C(=O)O: -5.1
C=C(C)C=CC(=O)O + [H][H] -> CC(C)C=CC(=O)O: -24.7
C=C(C)C=CN + C=C -> CC1=CC(N)CCC1: -35.9
C=C(C)C=CN + C -> C=CC=CN + CC: 5.5
C=C(C)C=CN + BrBr -> CC(Br)(C=CN)CBr: -25.4
C=C(C)C=CN + BrBr -> C=C(C)C(Br)C(N)Br: -23.7
C=C(C)C=CN + [H][H] -> CC(C)C=CN: -23.6
C=C(C)C=CN + Cl -> CC(C=CN)CCl: -9.3
C=C(C)C=CN + C=CC=C -> CC1(C=CN)CC=CCC1: -33.5
C=C(C)C=CN + O -> CC(C=CN)CO: -4.7
C=C(C)C=CN(C)C + ClCl -> C=C(C=CN(C)C)CCl + Cl: -27.4
C=C(C)C=CN(C)C + O -> C=C(C)CC(O)N(C)C: -5.0
C=C(C)C=CN(C)C + Cl -> CC(C=CN(C)C)CCl: -9.1
C=C(C)C=CN(C)C + C=CC=C -> C=C(C)C1CC=CCC1N(C)C: -29.5
C=C(C)C=CN(C)C + [H][H] -> C=C(C)CCN(C)C: -19.7
C=C(C)C=CN(C)C + [H][H] -> CC(C)C=CN(C)C: -23.7
C=C(C)C=CN(C)C + C -> C=CC + CC=CN(C)C: 10.5
C=C(C)C=CN(C)C + Br -> CC(C=CN(C)C)CBr: -11.3
C=C(C)C=COC + C -> C=CC=COC + CC: 5.5
C=C(C)C=COC + C=C -> COC1C=C(C)CCC1: -37.4
C=C(C)C=COC + O -> COC=CC(C)CO: -4.2
C=C(C)C=COC + O -> C=C(C)CC(O)OC: -12.3
C=C(C)C=COC + [H][H] -> C=C(C)CCOC: -21.2
C=C(C)C=COC + [H][H] -> COC=CC(C)C: -24.4
C=C(C)C=COC + C=CC=C -> C=C(C)C1CC=CCC1OC: -33.1
C=C(C)C=COC + BrBr -> COC=CC(C)(Br)CBr: -25.3
C=C(C)C=COC(F)(F)F + C -> C=C(C)C + C=COC(F)(F)F: 7.2
C=C(C)C=COC(F)(F)F + C=CC=C -> CC1(C=COC(F)(F)F)CC=CCC1: -35.1
C=C(C)C=COC(F)(F)F + BrBr -> C=C(C)C(Br)C(Br)OC(F)(F)F: -21.9
C=C(C)C=COC(F)(F)F + Cl -> CC(C=COC(F)(F)F)CCl: -8.9
C=C(C)C=COC(F)(F)F + Br -> CC(C)(Br)C=COC(F)(F)F: -14.1
C=C(C)C=COC(F)(F)F + O -> C=C(C)CC(O)OC(F)(F)F: -14.0
C=C(C)C=COC(F)(F)F + [H][H] -> CC(C)C=COC(F)(F)F: -25.2
C=C(C)C=COC(F)(F)F + C=C -> CC1=CC(OC(F)(F)F)CCC1: -43.0
C=C(C)C=CP(C)C + Cl -> CP(C)C=CC(C)(C)Cl: -12.6
C=C(C)C=CP(C)C + Br -> CC(C=CP(C)C)CBr: -10.8
C=C(C)C=CP(C)C + BrBr -> CP(C)C=CC(C)(Br)CBr: -24.9
C=C(C)C=CP(C)C + ClCl -> C=C(C)C=CP(C)CCl + Cl: -27.3
C=C(C)C=CP(C)C + O -> CP(C)C=CC(C)(C)O: -8.7
C=C(C)C=CP(C)C + C -> C=CC=CP(C)C + CC: 6.0
C=C(C)C=CP(C)C + C=CC=C -> C=C(C)C1CC=CCC1P(C)C: -32.7
C=C(C)C=CP(C)C + C=C -> CC1=CC(P(C)C)CCC1: -38.7
C=C(C)C=Cc1ccc(N)cc1 + C=C -> CC1=CC(c2ccc(N)cc2)CCC1: -36.6
C=C(C)C=Cc1ccc(N)cc1 + O[N+](=O)[O-] -> C=C(C)C=Cc1ccc(N)c([N+](=O)[O-])c1 + O: -32.6
C=C(C)C=Cc1ccc(N)cc1 + BrBr -> C=C(C)C(Br)C(Br)c1ccc(N)cc1: -20.9
C=C(C)C=Cc1ccc(N)cc1 + C=CC=C -> C=C(C)C1CC=CCC1c1ccc(N)cc1: -32.1
C=C(C)C=Cc1ccc(N)cc1 + [H][H] -> C=C(C)CCc1ccc(N)cc1: -21.1
C=C(C)C=Cc1ccc(N)cc1 + O -> C=C(C)CC(O)c1ccc(N)cc1: -3.6
C=C(C)C=Cc1ccc(N)cc1 + BrBr -> CC(Br)(C=Cc1ccc(N)cc1)CBr: -24.9
C=C(C)C=Cc1ccc(N)cc1 + Cl -> C=C(C)CC(Cl)c1ccc(N)cc1: -7.8
C=CB(O)O + Br -> CC(Br)B(O)O: -18.5
C=CB(O)O + O -> OCCB(O)O: -11.1
C=CB(O)O + C=CC=C -> OB(O)C1CC=CCC1: -37.1
C=CB(O)O + Cl -> CC(Cl)B(O)O: -16.3
C=CB(O)O + BrBr -> OB(O)C(Br)CBr: -28.3
C=CB(O)O + Cl -> OB(O)CCCl: -15.6
C=CB(O)O + [H][H] -> CCB(O)O: -29.2
C=CB(O)O + Br -> OB(O)CCBr: -17.5
C=CBr + Cl -> CC(Cl)Br: -15.5
C=CBr + O -> OCCBr: -11.8
C=CBr + O -> CC(O)Br: -16.4
C=CBr + C=CC=C -> BrC1CC=CCC1: -43.3
C=CBr + BrBr -> BrCC(Br)Br: -25.1
C=CBr + Cl -> C=CCl + Br: 1.0
C=CBr + Cl -> ClCCBr: -16.4
C=CBr + Br -> CC(Br)Br: -17.0
C=CC + O -> CC(C)O: -12.1
C=CC + Br -> CC(C)Br: -19.4
C=CC + BrBr -> CC(Br)CBr: -29.7
C=CC + Br -> CCCBr: -16.7
C=CC + O -> CCCO: -7.9
C=CC + ClCl -> C=CCCl + Cl: -27.2
C=CC + C=CC=C -> CC1CC=CCC1: -39.4
C=CC + [H][H] -> CCC: -29.8